## Calculated geometry and vibrations of C#C[C@@]1(F)[C@H](O)CCCO[C@@]1(Cl)C#N, C9H9ClFNO2 (gas phase, Å, at the energy minimum)

Frequencies (harmonic, cm-1): 67, 96, 119, 130, 153, 177, 196, 198, 275, 288, 310, 333, 352, 361, 408, 439, 460, 473, 488, 521, 525, 577, 591, 676, 695, 721, 791, 854, 904, 932, 955, 1003, 1040, 1076, 1108, 1120, 1137, 1150, 1164, 1226, 1232, 1275, 1298, 1323, 1375, 1401, 1405, 1417, 1432, 1483, 1500, 1522, 2182, 2299, 3014, 3046, 3072, 3082, 3094, 3123, 3142, 3457, 3804
Zero-point energy: 443.0 kJ/mol
Entropy at 298.15 K (vibrations below 60 cm^-1 counted as 60): 473.6 J/(mol K)
Rotational constants (GHz): 0.770, 0.672, 0.516

23
C#C[C@@]1(F)[C@H](O)CCCO[C@@]1(Cl)C#N C9H9ClFNO2
C -0.010 -0.955 -0.139
H -1.693 0.340 1.574
C 1.283 -3.282 -0.003
H -0.512 1.328 2.405
C -0.776 0.910 1.435
H 1.808 -4.205 0.040
H -1.893 0.831 -1.135
C 0.331 -0.082 1.100
O 0.464 -0.879 2.255
Cl -0.440 -1.034 -2.836
F -1.368 -1.202 -0.161
H -1.895 2.592 0.730
C 1.836 -0.338 -1.679
H 1.091 -1.586 2.075
N 2.979 -0.416 -1.823
C 0.384 -0.206 -1.458
C -1.139 1.604 -0.997
C -0.996 2.044 0.442
H -1.381 2.447 -1.639
H 1.268 0.439 0.877
O 0.143 1.141 -1.465
C 0.682 -2.242 -0.084
H -0.165 2.751 0.486